Calculated proton affinities (gas phase, 298.15 K, from a machine-learned potential, ±2 kJ/mol):

Cc1ccc(O)c(C)c1:

ion formed: atom; proton affinity (kJ/mol)
Cc1ccc([OH2+])c(C)c1: O; 762

CC#CC1CCC(c2ccc(Cl)cc2)C1=O:

CC#CC1CCC(c2ccc(Cl)cc2)C1=[OH+]: O; 850

O=C(O)CC1CC1C=CS:

O=C(O)CC1CC1C=C[SH2+]: S; 847
OC(=[OH+])CC1CC1C=CS: O; 845
O=C([OH2+])CC1CC1C=CS: O; 785

CCCSC(=O)Cc1ccccc1:

CCCSC(=[OH+])Cc1ccccc1: O; 871
CCC[SH+]C(=O)Cc1ccccc1: S; 826

Oc1ccc(F)nn1:

Oc1ccc(F)n[nH+]1: N; 875
Oc1ccc(F)[nH+]n1: N; 874
[OH2+]c1ccc(F)nn1: O; 680

O=CCC(=O)OCS:

O=CCC(=[OH+])OCS: O; 845
O=CCC(=O)OC[SH2+]: S; 800